## Computed conformers of OCCc1ccc2cc[nH]c2n1 (isolated molecules, atoms numbered as in the SMILES, hydrogens last, machine-learned potential, ±0.1 kcal/mol)

conformer,shape,relative energy (kcal/mol)
1,H13-O1-C2-C3 55°; O1-C2-C3-C4 -70°; C2-C3-C4-C5 -148°; hydrogen bond O1-H···N12 2.03 Å,0.00
2,H13-O1-C2-C3 -60°; O1-C2-C3-C4 64°; C2-C3-C4-C5 -99°,1.73
3,H13-O1-C2-C3 65°; O1-C2-C3-C4 179°; C2-C3-C4-C5 -95°,2.80
4,H13-O1-C2-C3 -64°; O1-C2-C3-C4 -178°; C2-C3-C4-C5 -101°,3.11